# Conformers, computed (isolated molecules, atoms numbered as in the SMILES, hydrogens last, machine-learned potential, ±0.1 kcal/mol)

## C=C[C@@H]1CC[C@H](C(=O)N/C(=C\[C@@H](NN)[C@@H](O)Br)c2cnnnc2)C1

{"conformer": "1", "shape": "C1-C2-C3-C4 -4°; C5-C6-C7-O8 127°; C6-C7-N9-C10 -174°; C7-N9-C10-C11 -56°; C10-C11-C12-N13 106°; hydrogen bond N13-H···O8 2.03 Å", "relative_energy_kcal_per_mol": 0.00}
{"conformer": "2", "shape": "C1-C2-C3-C4 -2°; C5-C6-C7-O8 -16°; C6-C7-N9-C10 177°; C7-N9-C10-C11 143°; C10-C11-C12-N13 -28°", "relative_energy_kcal_per_mol": 0.62}
{"conformer": "3", "shape": "C1-C2-C3-C4 124°; C5-C6-C7-O8 121°; C6-C7-N9-C10 -171°; C7-N9-C10-C11 136°; C10-C11-C12-N13 56°", "relative_energy_kcal_per_mol": 1.62}
{"conformer": "4", "shape": "C1-C2-C3-C4 -137°; C5-C6-C7-O8 -3°; C6-C7-N9-C10 176°; C7-N9-C10-C11 145°; C10-C11-C12-N13 56°; hydrogen bond N14-H···O16 2.13 Å", "relative_energy_kcal_per_mol": 1.75}
{"conformer": "5", "shape": "C1-C2-C3-C4 -122°; C5-C6-C7-O8 -24°; C6-C7-N9-C10 175°; C7-N9-C10-C11 -133°; C10-C11-C12-N13 143°; hydrogen bond N9-H···O16 2.10 Å", "relative_energy_kcal_per_mol": 3.04}

## COc1ccc(/C=C/[C@@H]2C[C@@H]2Cl)cc1

{"conformer": "1", "shape": "C1-O2-C3-C4 180°; C5-C6-C7-C8 4°; C7-C8-C9-C10 -144°", "relative_energy_kcal_per_mol": 0.00}
{"conformer": "2", "shape": "C1-O2-C3-C4 0°; C5-C6-C7-C8 -3°; C7-C8-C9-C10 -145°", "relative_energy_kcal_per_mol": 0.19}
{"conformer": "3", "shape": "C1-O2-C3-C4 -178°; C5-C6-C7-C8 170°; C7-C8-C9-C10 -26°", "relative_energy_kcal_per_mol": 1.35}

## COc1ccc(/C=C\[C@@H]2C[C@H]2Cl)cc1

{"conformer": "1", "shape": "C1-O2-C3-C4 -1°; C5-C6-C7-C8 -35°; C7-C8-C9-C10 -170°", "relative_energy_kcal_per_mol": 0.00}
{"conformer": "2", "shape": "C1-O2-C3-C4 -1°; C5-C6-C7-C8 147°; C7-C8-C9-C10 -169°", "relative_energy_kcal_per_mol": 0.18}
{"conformer": "3", "shape": "C1-O2-C3-C4 179°; C5-C6-C7-C8 -149°; C7-C8-C9-C10 116°", "relative_energy_kcal_per_mol": 0.70}
{"conformer": "4", "shape": "C1-O2-C3-C4 -179°; C5-C6-C7-C8 32°; C7-C8-C9-C10 115°", "relative_energy_kcal_per_mol": 0.96}
{"conformer": "5", "shape": "C1-O2-C3-C4 0°; C5-C6-C7-C8 -35°; C7-C8-C9-C10 -44°", "relative_energy_kcal_per_mol": 1.45}

## CC[C@@H](O)C(F)F

{"conformer": "1", "shape": "C1-C2-C3-O4 63°; C2-C3-O4-H14 -177°; C2-C3-C5-F6 -178°", "relative_energy_kcal_per_mol": 0.00}
{"conformer": "2", "shape": "C1-C2-C3-O4 -60°; C2-C3-O4-H14 -176°; C2-C3-C5-F6 177°", "relative_energy_kcal_per_mol": 0.75}
{"conformer": "3", "shape": "C1-C2-C3-O4 63°; C2-C3-O4-H14 176°; C2-C3-C5-F6 -59°", "relative_energy_kcal_per_mol": 1.21}
{"conformer": "4", "shape": "C1-C2-C3-O4 167°; C2-C3-O4-H14 179°; C2-C3-C5-F6 -174°", "relative_energy_kcal_per_mol": 1.31}
{"conformer": "5", "shape": "C1-C2-C3-O4 172°; C2-C3-O4-H14 53°; C2-C3-C5-F6 68°", "relative_energy_kcal_per_mol": 2.02}

## CN(C)COC(=O)c1ccccc1

{"conformer": "1", "shape": "C1-N2-C4-O5 -68°; N2-C4-O5-C6 99°; C4-O5-C6-O7 4°; O5-C6-C8-C9 1°", "relative_energy_kcal_per_mol": 0.00}
{"conformer": "2", "shape": "C1-N2-C4-O5 -65°; N2-C4-O5-C6 180°; C4-O5-C6-O7 0°; O5-C6-C8-C9 0°", "relative_energy_kcal_per_mol": 0.36}
{"conformer": "3", "shape": "C1-N2-C4-O5 -69°; N2-C4-O5-C6 180°; C4-O5-C6-O7 1°; O5-C6-C8-C9 177°", "relative_energy_kcal_per_mol": 3.39}

## O=C1[C@@H](CF)CC[C@@H]1Br

{"conformer": "1", "shape": "C2-C3-C4-F5 66°", "relative_energy_kcal_per_mol": 0.00}
{"conformer": "2", "shape": "C2-C3-C4-F5 -177°", "relative_energy_kcal_per_mol": 1.08}
{"conformer": "3", "shape": "C2-C3-C4-F5 65°", "relative_energy_kcal_per_mol": 1.16}
{"conformer": "4", "shape": "C2-C3-C4-F5 -64°", "relative_energy_kcal_per_mol": 3.82}
{"conformer": "5", "shape": "C2-C3-C4-F5 -79°", "relative_energy_kcal_per_mol": 4.22}